Computed electron affinities of radicals (gas phase, 298.15 K, from a machine-learned potential, ±0.5 kcal/mol)

| radical | anion | electron affinity (kcal/mol) |
| --- | --- | --- |
| O=C[C](O)C(O)c1ccco1 | O=C[C-](O)C(O)c1ccco1 | 44.3 |
| CC(C)(C)c1cccc(NC(=O)[CH]Cl)c1 | CC(C)(C)c1cccc(NC(=O)[CH-]Cl)c1 | 48.3 |
| O=C(O)C(=O)[CH]c1cccs1 | O=C(O)C(=O)[CH-]c1cccs1 | 65.2 |
| CC(C)(C)c1cccc([N]C(=O)CCl)c1 | CC(C)(C)c1cccc([N-]C(=O)CCl)c1 | 68.4 |
| [O]C(c1ccco1)C(O)C=O | O=CC(O)C([O-])c1ccco1 | 73.3 |
| [O]C(C=O)C(O)c1ccco1 | O=CC([O-])C(O)c1ccco1 | 75.6 |